## Calculated reaction enthalpies from bond strengths (gas phase, 298.15 K, bond dissociation enthalpies in kcal/mol, machine-learned potential, ±0.5 kcal/mol)

CC(CO)CC#N + Br → CC(Br)CC#N + CO; broken C-C in CC(CO)CC#N 87.8, Br-H in Br 87.2; formed C-Br in CC(Br)CC#N 70.6, C-H in CO 96.0; ΔH 175.0 - 166.6 = 8.4 kcal/mol

O=C(O)CCCS + [H][H] → O=CCCCS + O; broken C-O in O=C(O)CCCS 109.8, H-H in [H][H] 104.1; formed C-H in O=CCCCS 89.6, O-H in O 118.6; ΔH 213.9 - 208.2 = 5.7 kcal/mol

O=C(O)c1ccncc1O + ClCl → O=C(O)Cl + Oc1cnccc1Cl; broken C-C in O=C(O)c1ccncc1O 110.8, Cl-Cl in ClCl 57.8; formed C-Cl in O=C(O)Cl 84.1, C-Cl in Oc1cnccc1Cl 97.8; ΔH 168.6 - 181.9 = -13.3 kcal/mol

CCCCC(=O)OC + ClCl → CCCCl + COC(=O)CCl; broken C-C in CCCCC(=O)OC 86.0, Cl-Cl in ClCl 57.8; formed C-Cl in CCCCl 85.1, C-Cl in COC(=O)CCl 76.2; ΔH 143.8 - 161.3 = -17.5 kcal/mol